# Bond lengths and angles, computed (gas phase, atoms numbered as in the SMILES, hydrogens last)

## C=C(/C=C/C(C)C)Oc1ccccc1

bond: length (Å)
C1=C2: 1.340
C2-C3: 1.458
C3=C4: 1.337
C4-C5: 1.497
C5-C6: 1.528
C5-C7: 1.527
C2-O8: 1.371
O8-C9: 1.381
C9:C10: 1.389
C10:C11: 1.389
C11:C12: 1.392
C12:C13: 1.390
C13:C14: 1.391
C14:C9: 1.386

angle: value (degrees)
C1-C2-C3: 123.0
C1-C2-O8: 124.6
C3-C2-O8: 112.4
C2-C3-C4: 124.7
C3-C4-C5: 124.3
C4-C5-C6: 110.2
C4-C5-C7: 110.5
C6-C5-C7: 110.3
C2-O8-C9: 117.7
O8-C9-C10: 120.1
O8-C9-C14: 118.6
C10-C9-C14: 121.2
C9-C10-C11: 119.1
C10-C11-C12: 120.3

## C=C[C@]12CCSC[C@]1(S(C)(=O)=O)[C@H](NN)c1c(OCC)ncnc12

bond: length (Å)
C1=C2: 1.333
C2-C3: 1.527
C3-C4: 1.529
C4-C5: 1.535
C5-S6: 1.828
S6-C7: 1.818
C7-C8: 1.519
C8-S9: 1.873
S9-C10: 1.772
S9=O11: 1.432
S9=O12: 1.437
C8-C13: 1.566
C13-N14: 1.460
N14-N15: 1.430
C13-C16: 1.516
C16:C17: 1.392
C17-O18: 1.338
O18-C19: 1.440
C19-C20: 1.507
C17:N21: 1.327
N21:C22: 1.337
C22:N23: 1.330
N23:C24: 1.334
C8-C3: 1.570
C24:C16: 1.381
C24-C3: 1.507

angle: value (degrees)
C1-C2-C3: 126.1
C2-C3-C4: 106.6
C2-C3-C8: 110.2
C2-C3-C24: 107.8
C4-C3-C8: 113.7
C4-C3-C24: 118.1
C8-C3-C24: 100.2
C3-C4-C5: 111.5
C4-C5-S6: 117.6
C5-S6-C7: 104.0
S6-C7-C8: 112.2
C7-C8-S9: 110.2
C7-C8-C13: 116.8
C7-C8-C3: 110.1